Computed electron affinities of radicals (gas phase, 298.15 K, machine-learned potential, ±2 kJ/mol)

{"radical": "O=C([N]CC1CC1)NCc1ccccc1", "anion": "O=C([N-]CC1CC1)NCc1ccccc1", "electron_affinity_kj_per_mol": 247.5}
{"radical": "O=C([N]Cc1ccccc1)NCC1CC1", "anion": "O=C([N-]Cc1ccccc1)NCC1CC1", "electron_affinity_kj_per_mol": 250.4}
{"radical": "O=C([N]CC(F)(F)F)NC[N+](=O)[O-]", "anion": "O=C([N-]CC(F)(F)F)NC[N+](=O)[O-]", "electron_affinity_kj_per_mol": 343.8}
{"radical": "O=C([N]C[N+](=O)[O-])NCC(F)(F)F", "anion": "O=C([N-]C[N+](=O)[O-])NCC(F)(F)F", "electron_affinity_kj_per_mol": 353.0}